**Conformers, calculated (isolated molecules, atoms numbered as in the SMILES, hydrogens last, ±0.4 kJ/mol)**

Cc1c2cc(CO[C@H]3CCC[C@H]3C)ccc2cc2ccnnc12

conformer	shape	energy above the lowest (kJ/mol)
1	C4-C5-C6-O7 19°; C5-C6-O7-C8 79°; C6-O7-C8-C9 80°	0.0
2	C4-C5-C6-O7 126°; C5-C6-O7-C8 170°; C6-O7-C8-C9 77°	1.6
3	C4-C5-C6-O7 -126°; C5-C6-O7-C8 -175°; C6-O7-C8-C9 81°	2.2
4	C4-C5-C6-O7 135°; C5-C6-O7-C8 -86°; C6-O7-C8-C9 81°	2.3
5	C4-C5-C6-O7 134°; C5-C6-O7-C8 -72°; C6-O7-C8-C9 140°	3.7

CSC[P@](C)[C@H](OC(=O)OC(=O)c1nnc(Cl)c(Cl)n1)C(N)=O

conformer	shape	energy above the lowest (kJ/mol)
1	C1-S2-C3-P4 64°; S2-C3-P4-C5 165°; C3-P4-C6-O7 175°; P4-C6-O7-C8 174°; C6-O7-C8-O9 -1°	0.0
2	C1-S2-C3-P4 74°; S2-C3-P4-C5 -172°; C3-P4-C6-O7 53°; P4-C6-O7-C8 164°; C6-O7-C8-O9 -5°	8.1
3	C1-S2-C3-P4 -74°; S2-C3-P4-C5 -78°; C3-P4-C6-O7 52°; P4-C6-O7-C8 166°; C6-O7-C8-O9 -9°	8.6
4	C1-S2-C3-P4 171°; S2-C3-P4-C5 -79°; C3-P4-C6-O7 52°; P4-C6-O7-C8 164°; C6-O7-C8-O9 -9°	12.4
5	C1-S2-C3-P4 -156°; S2-C3-P4-C5 177°; C3-P4-C6-O7 -168°; P4-C6-O7-C8 81°; C6-O7-C8-O9 -176°	12.4

CSC[P@](C)[C@@H](OC(=O)OC(=O)c1nnc(Cl)c(Cl)n1)C(N)=O

conformer	shape	energy above the lowest (kJ/mol)
1	C1-S2-C3-P4 -74°; S2-C3-P4-C5 -79°; C3-P4-C6-O7 47°; P4-C6-O7-C8 -113°; C6-O7-C8-O9 4°	0.0
2	C1-S2-C3-P4 168°; S2-C3-P4-C5 -82°; C3-P4-C6-O7 -94°; P4-C6-O7-C8 -81°; C6-O7-C8-O9 -4°	6.7
3	C1-S2-C3-P4 74°; S2-C3-P4-C5 172°; C3-P4-C6-O7 49°; P4-C6-O7-C8 -169°; C6-O7-C8-O9 8°	11.5
4	C1-S2-C3-P4 72°; S2-C3-P4-C5 179°; C3-P4-C6-O7 63°; P4-C6-O7-C8 84°; C6-O7-C8-O9 -3°	15.1
5	C1-S2-C3-P4 166°; S2-C3-P4-C5 54°; C3-P4-C6-O7 176°; P4-C6-O7-C8 -149°; C6-O7-C8-O9 -6°; hydrogen bond N22-H···O9 2.12 Å	16.3

NCCSC(=O)CCl

conformer	shape	energy above the lowest (kJ/mol)
1	H9-N1-C2-C3 66°; N1-C2-C3-S4 -60°; C2-C3-S4-C5 95°; C3-S4-C5-O6 6°; S4-C5-C7-Cl8 92°	0.0
2	H9-N1-C2-C3 62°; N1-C2-C3-S4 -61°; C2-C3-S4-C5 -80°; C3-S4-C5-O6 -4°; S4-C5-C7-Cl8 -85°	1.8
3	H9-N1-C2-C3 -71°; N1-C2-C3-S4 63°; C2-C3-S4-C5 84°; C3-S4-C5-O6 -2°; S4-C5-C7-Cl8 158°	1.8
4	H9-N1-C2-C3 -170°; N1-C2-C3-S4 -179°; C2-C3-S4-C5 80°; C3-S4-C5-O6 4°; S4-C5-C7-Cl8 90°	2.5
5	H9-N1-C2-C3 -62°; N1-C2-C3-S4 180°; C2-C3-S4-C5 -81°; C3-S4-C5-O6 1°; S4-C5-C7-Cl8 91°	3.1

CO/C(CC#N)=N/C[SiH3]

conformer	shape	energy above the lowest (kJ/mol)
1	C1-O2-C3-C4 180°; O2-C3-C4-C5 -107°; C3-N7-C8-Si9 97°	0.0
2	C1-O2-C3-C4 180°; O2-C3-C4-C5 -113°; C3-N7-C8-Si9 -112°	0.3
3	C1-O2-C3-C4 -180°; O2-C3-C4-C5 -2°; C3-N7-C8-Si9 96°	4.7
4	C1-O2-C3-C4 179°; O2-C3-C4-C5 43°; C3-N7-C8-Si9 -173°	10.8
5	C1-O2-C3-C4 -180°; O2-C3-C4-C5 5°; C3-N7-C8-Si9 -176°	10.8

N#C[C@H](O)C(=O)OCCO

conformer	shape	energy above the lowest (kJ/mol)
1	C2-C3-O4-H12 -104°; C2-C3-C5-O6 114°; C3-C5-O7-C8 169°; C5-O7-C8-C9 -83°; O7-C8-C9-O10 -62°; hydrogen bond O4-H···O6 2.09 Å	0.0
2	C2-C3-O4-H12 -100°; C2-C3-C5-O6 111°; C3-C5-O7-C8 172°; C5-O7-C8-C9 73°; O7-C8-C9-O10 -93°; hydrogen bond O4-H···O6 2.11 Å; hydrogen bond O10-H···O6 1.97 Å	4.5
3	C2-C3-O4-H12 -105°; C2-C3-C5-O6 112°; C3-C5-O7-C8 177°; C5-O7-C8-C9 -84°; O7-C8-C9-O10 -174°; hydrogen bond O4-H···O6 2.08 Å	8.1
4	C2-C3-O4-H12 -105°; C2-C3-C5-O6 114°; C3-C5-O7-C8 179°; C5-O7-C8-C9 80°; O7-C8-C9-O10 58°; hydrogen bond O4-H···O6 2.08 Å	8.1
5	C2-C3-O4-H12 -106°; C2-C3-C5-O6 114°; C3-C5-O7-C8 177°; C5-O7-C8-C9 -178°; O7-C8-C9-O10 -178°; hydrogen bond O4-H···O6 2.08 Å	8.8